# Isomers (calculated, gas phase, 298.15 K, ±0.5 kcal/mol)

## C5H15OPSi

isomer,relative enthalpy (kcal/mol)
CP(C)C[C@H]([SiH3])CO,29.2
COCC[SiH2]P(C)C,31.6
C[Si](C)(C)C[P@H]CO,4.6
CC[SiH2]OCP(C)C,0.0
CP(C)[C@H](CO)C[SiH3],29.5

## C10H9BrS

isomer,relative enthalpy (kcal/mol)
Br[C@@H]1C=C[C@@H](c2cccs2)C=C1,0.0
Br/C=C/C=C/C=C/c1cccs1,11.3